Conformers (computed, isolated molecules, atoms numbered as in the SMILES, hydrogens last, ±0.4 kJ/mol)

C=C[C@H](CF)OC/C=C\c1ccc(N)cc1

conformer,shape,ΔE (kJ/mol)
1,C1-C2-C3-C4 -127°; C2-C3-C4-F5 61°; C2-C3-O6-C7 -76°; C3-O6-C7-C8 -77°; O6-C7-C8-C9 113°,0.00
2,C1-C2-C3-C4 -120°; C2-C3-C4-F5 171°; C2-C3-O6-C7 -75°; C3-O6-C7-C8 -174°; O6-C7-C8-C9 -100°,4.98
3,C1-C2-C3-C4 -122°; C2-C3-C4-F5 64°; C2-C3-O6-C7 -61°; C3-O6-C7-C8 98°; O6-C7-C8-C9 -132°,8.61
4,C1-C2-C3-C4 -109°; C2-C3-C4-F5 178°; C2-C3-O6-C7 -141°; C3-O6-C7-C8 74°; O6-C7-C8-C9 -132°,9.04

C=C[C@H](CF)OC/C=C/c1ccco1

conformer,shape,ΔE (kJ/mol)
1,C1-C2-C3-C4 -118°; C2-C3-C4-F5 172°; C2-C3-O6-C7 -78°; C3-O6-C7-C8 -81°; O6-C7-C8-C9 -8°,0.00
2,C1-C2-C3-C4 -117°; C2-C3-C4-F5 -53°; C2-C3-O6-C7 -64°; C3-O6-C7-C8 -66°; O6-C7-C8-C9 120°,2.06
3,C1-C2-C3-C4 -120°; C2-C3-C4-F5 -53°; C2-C3-O6-C7 -72°; C3-O6-C7-C8 -80°; O6-C7-C8-C9 -11°,5.56
4,C1-C2-C3-C4 -113°; C2-C3-C4-F5 -53°; C2-C3-O6-C7 -151°; C3-O6-C7-C8 80°; O6-C7-C8-C9 7°,9.62
5,C1-C2-C3-C4 -110°; C2-C3-C4-F5 69°; C2-C3-O6-C7 -148°; C3-O6-C7-C8 -177°; O6-C7-C8-C9 0°,11.43

C=C[C@H](CF)OC/C=C\c1ccco1

conformer,shape,ΔE (kJ/mol)
1,C1-C2-C3-C4 -115°; C2-C3-C4-F5 172°; C2-C3-O6-C7 -71°; C3-O6-C7-C8 -176°; O6-C7-C8-C9 -173°,0.00
2,C1-C2-C3-C4 -119°; C2-C3-C4-F5 -53°; C2-C3-O6-C7 -68°; C3-O6-C7-C8 180°; O6-C7-C8-C9 179°,1.33
3,C1-C2-C3-C4 -117°; C2-C3-C4-F5 64°; C2-C3-O6-C7 -66°; C3-O6-C7-C8 -174°; O6-C7-C8-C9 -165°,1.81
4,C1-C2-C3-C4 -110°; C2-C3-C4-F5 172°; C2-C3-O6-C7 -104°; C3-O6-C7-C8 72°; O6-C7-C8-C9 -114°,5.29
5,C1-C2-C3-C4 -120°; C2-C3-C4-F5 -53°; C2-C3-O6-C7 -57°; C3-O6-C7-C8 96°; O6-C7-C8-C9 -140°,7.63